## Calculated bond lengths and angles (gas phase, atoms numbered as in the SMILES, hydrogens last)

### C#C[C@H](C=C)C[C@H](C=C)CO

bond: length (Å)
C1#C2: 1.206
C2-C3: 1.467
C3-C4: 1.505
C4=C5: 1.330
C3-C6: 1.537
C6-C7: 1.528
C7-C8: 1.498
C8=C9: 1.332
C7-C10: 1.528
C10-O11: 1.418
C1-H12: 1.061
C3-H13: 1.093
C4-H14: 1.084
C5-H15: 1.082
C5-H16: 1.080
C6-H17: 1.091
C6-H18: 1.093
C7-H19: 1.095
C8-H20: 1.087
C9-H21: 1.081
C9-H22: 1.082
C10-H23: 1.093
C10-H24: 1.091
O11-H25: 0.959

angle: value (degrees)
C1-C2-C3: 178.8
C2-C3-C4: 110.3
C2-C3-C6: 110.7
C4-C3-C6: 110.5
C3-C4-C5: 123.7
C3-C6-C7: 113.4
C6-C7-C8: 111.2
C6-C7-C10: 110.6
C8-C7-C10: 109.6
C7-C8-C9: 124.7
C7-C10-O11: 113.0

### C#C[C@H](C=C)C[C@@H](C=C)CO

bond: length (Å)
C1#C2: 1.206
C2-C3: 1.463
C3-C4: 1.507
C4=C5: 1.330
C3-C6: 1.539
C6-C7: 1.524
C7-C8: 1.503
C8=C9: 1.334
C7-C10: 1.531
C10-O11: 1.417
C1-H12: 1.062
C3-H13: 1.094
C4-H14: 1.084
C5-H15: 1.081
C5-H16: 1.080
C6-H17: 1.091
C6-H18: 1.091
C7-H19: 1.095
C8-H20: 1.086
C9-H21: 1.080
C9-H22: 1.081
C10-H23: 1.095
C10-H24: 1.088
O11-H25: 0.961

angle: value (degrees)
C1-C2-C3: 178.7
C2-C3-C4: 112.8
C2-C3-C6: 111.4
C4-C3-C6: 109.6
C3-C4-C5: 126.0
C3-C6-C7: 114.3
C6-C7-C8: 113.1
C6-C7-C10: 112.4
C8-C7-C10: 108.4
C7-C8-C9: 126.7
C7-C10-O11: 112.4

### CN(C)c1ncccc1CC#N

bond: length (Å)
C1-N2: 1.459
N2-C3: 1.456
N2-C4: 1.408
C4:N5: 1.330
N5:C6: 1.337
C6:C7: 1.383
C7:C8: 1.391
C8:C9: 1.385
C9-C10: 1.511
C10-C11: 1.462
C11#N12: 1.156
C9:C4: 1.411
C1-H13: 1.097
C1-H14: 1.086
C1-H15: 1.089
C3-H16: 1.093
C3-H17: 1.089
C3-H18: 1.085
C6-H19: 1.082
C7-H20: 1.079
C8-H21: 1.082
C10-H22: 1.091
C10-H23: 1.091

angle: value (degrees)
C1-N2-C3: 110.4
C1-N2-C4: 114.1
C3-N2-C4: 114.6
N2-C4-N5: 117.9
N2-C4-C9: 119.6
N5-C4-C9: 122.5
C4-N5-C6: 118.5
N5-C6-C7: 123.4
C6-C7-C8: 117.9
C7-C8-C9: 119.8
C8-C9-C10: 121.7
C8-C9-C4: 117.8
C10-C9-C4: 120.4
C9-C10-C11: 112.5

### CP(C)[C@H](C#N)CC(C)(C)C

bond: length (Å)
C1-P2: 1.833
P2-C3: 1.834
P2-C4: 1.874
C4-C5: 1.457
C5#N6: 1.158
C4-C7: 1.539
C7-C8: 1.537
C8-C9: 1.527
C8-C10: 1.528
C8-C11: 1.527
C1-H12: 1.090
C1-H13: 1.090
C1-H14: 1.090
C3-H15: 1.090
C3-H16: 1.091
C3-H17: 1.089
C4-H18: 1.092
C7-H19: 1.092
C7-H20: 1.094
C9-H21: 1.091
C9-H22: 1.091
C9-H23: 1.091
C10-H24: 1.091
C10-H25: 1.091
C10-H26: 1.091
C11-H27: 1.091
C11-H28: 1.091
C11-H29: 1.090

angle: value (degrees)
C1-P2-C3: 99.4
C1-P2-C4: 100.5
C3-P2-C4: 99.9
P2-C4-C5: 110.9
P2-C4-C7: 110.0
C5-C4-C7: 112.2
C4-C5-N6: 175.9
C4-C7-C8: 116.4
C7-C8-C9: 110.4
C7-C8-C10: 107.2
C7-C8-C11: 111.6
C9-C8-C10: 108.8
C9-C8-C11: 109.6
C10-C8-C11: 109.1

### COC(=O)CC[C@H]([SiH3])Cl

bond: length (Å)
C1-O2: 1.432
O2-C3: 1.340
C3=O4: 1.206
C3-C5: 1.506
C5-C6: 1.520
C6-C7: 1.522
C7-Si8: 1.882
C7-Cl9: 1.809
C1-H10: 1.087
C1-H11: 1.087
C1-H12: 1.084
C5-H13: 1.091
C5-H14: 1.090
C6-H15: 1.091
C6-H16: 1.092
C7-H17: 1.089
Si8-H18: 1.477
Si8-H19: 1.472
Si8-H20: 1.475

angle: value (degrees)
C1-O2-C3: 114.6
O2-C3-O4: 123.4
O2-C3-C5: 111.1
O4-C3-C5: 125.5
C3-C5-C6: 112.6
C5-C6-C7: 114.1
C6-C7-Si8: 113.5
C6-C7-Cl9: 110.2
Si8-C7-Cl9: 106.6

### CN(c1cc2n[nH]nc2cn1)c1nccc2nnccc12

bond: length (Å)
C1-N2: 1.462
N2-C3: 1.408
C3:C4: 1.377
C4:C5: 1.407
C5:N6: 1.349
N6:N7: 1.325
N7:N8: 1.314
N8:C9: 1.350
C9:C10: 1.411
C10:N11: 1.308
N2-C12: 1.393
C12:N13: 1.309
N13:C14: 1.366
C14:C15: 1.362
C15:C16: 1.417
C16:N17: 1.364
N17:N18: 1.301
N18:C19: 1.357
C19:C20: 1.372
C20:C21: 1.400
N11:C3: 1.371
C21:C12: 1.441
C9:C5: 1.408
C21:C16: 1.406
C1-H22: 1.085
C1-H23: 1.091
C1-H24: 1.084
C4-H25: 1.079
N7-H26: 1.007
C10-H27: 1.082
C14-H28: 1.081
C15-H29: 1.079
C19-H30: 1.080
C20-H31: 1.080

angle: value (degrees)
C1-N2-C3: 115.8
C1-N2-C12: 116.7
C3-N2-C12: 119.1
N2-C3-C4: 121.9
N2-C3-N11: 113.6
C4-C3-N11: 124.5
C3-C4-C5: 115.6
C4-C5-N6: 131.5
C4-C5-C9: 120.0
N6-C5-C9: 108.5
C5-N6-N7: 101.7
N6-N7-N8: 119.2
N7-N8-C9: 101.6
N8-C9-C10: 131.5